Computed isomers (isolated molecules, 298.15 K, ±0.2 kcal/mol)

C14H12F3NO4

| isomer | ΔH relative to the lowest isomer listed (kcal/mol) |
| --- | --- |
| FC(F)(F)O/C=C/c1ccccc1COCOc1ccno1 | 0.0 |
| FC(F)(F)O/C=C\c1ccccc1COCOc1ccno1 | 0.2 |

C6H10O2

| isomer | ΔH relative to the lowest isomer listed (kcal/mol) |
| --- | --- |
| C/C=C/OC[C@H]1CO1 | 0.0 |
| C/C=C\OC[C@H]1CO1 | 0.4 |